Computed isomers of C8H15BFO4P (gas phase, 298.15 K, ±1 kJ/mol)

isomer: enthalpy above the lowest of these (kJ/mol)
- CP(C)[C@H]1C[C@H](B(O)O)CO[C@]1(F)C=O: 0
- CP(C)[C@H]1C[C@@H](B(O)O)CO[C@]1(F)C=O: 9
- CP(C)[C@H]1C[C@@H](B(O)O)CO[C@@]1(F)C=O: 22
- CP(C)[C@H]1C[C@H](B(O)O)CO[C@@]1(F)C=O: 23